Computed geometry (isolated molecules, Å, at the energy minimum):

31
C11H17N3
H -0.937 -0.308 1.748
H -1.052 1.327 -2.301
C 1.108 0.441 -0.913
H -3.269 -1.343 -0.910
H 0.854 1.504 -0.930
H -0.763 1.273 1.014
C 1.008 0.517 1.904
H 1.232 0.127 -1.948
C -1.778 0.885 -1.620
N 3.325 0.903 3.311
H -2.090 -2.025 0.210
N 3.380 0.687 2.013
H -2.712 0.757 -2.168
H -1.967 1.595 -0.814
H 0.337 -1.355 -0.050
C -2.425 -1.101 -0.264
C 2.258 0.496 1.303
C -1.303 -0.467 -1.088
H 0.131 0.774 3.860
C 2.422 0.249 -0.166
C -0.023 -0.333 -0.229
H -2.789 -0.430 0.514
H -0.700 -2.378 -1.926
C -1.016 -1.393 -2.273
C -0.270 0.304 1.141
C 1.039 0.743 3.270
H -1.915 -1.521 -2.875
N 2.166 0.933 3.954
H -0.238 -0.996 -2.925
H 3.205 0.907 -0.542
H 2.784 -0.773 -0.300

Structure: CC(C)(C)[C@H]1CCc2nnncc2C1